Computed positions (Å), relaxed molecules. Atoms in the order of the SMILES, hydrogens last

CC(=O)CCO/C=C\c1ccc(N)cc1

atom	x (Å)	y (Å)	z (Å)
C1	0.945	2.118	0.895
C2	-0.369	2.482	1.521
O3	-1.117	3.307	1.046
C4	-0.764	1.740	2.790
C5	-1.976	0.869	2.507
O6	-1.696	-0.064	1.469
C7	-0.890	-1.093	1.848
C8	-0.087	-1.757	1.005
C9	0.165	-1.509	-0.412
C10	1.213	-2.199	-1.033
C11	1.533	-1.997	-2.367
C12	0.804	-1.089	-3.135
N13	1.081	-0.920	-4.493
C14	-0.252	-0.404	-2.533
C15	-0.569	-0.608	-1.199
H16	1.754	2.299	1.604
H17	1.105	2.694	-0.010
H18	0.949	1.050	0.666
H19	0.060	1.132	3.162
H20	-1.026	2.479	3.548
H21	-2.294	0.336	3.408
H22	-2.796	1.480	2.142
H23	-0.962	-1.378	2.894
H24	0.460	-2.578	1.450
H25	1.793	-2.907	-0.454
H26	2.347	-2.550	-2.817
H27	2.031	-1.130	-4.752
H28	0.787	-0.033	-4.868
H29	-0.837	0.294	-3.119
H30	-1.393	-0.066	-0.763

Bonds of each atom but hydrogen, with their lengths:
C1: C2 1.500, H16 1.091, H17 1.085, H18 1.092
C2: C1 1.500, O3 1.211, C4 1.522
O3: C2 1.211
C4: C2 1.522, C5 1.519, H19 1.090, H20 1.091
C5: C4 1.519, O6 1.423, H21 1.094, H22 1.086
O6: C5 1.423, C7 1.361
C7: O6 1.361, C8 1.340, H23 1.087
C8: C7 1.340, C9 1.460, H24 1.082
C9: C8 1.460, C10 1.400, C15 1.404
C10: C9 1.400, C11 1.387, H25 1.083
C11: C10 1.387, C12 1.395, H26 1.082
C12: C11 1.395, N13 1.396, C14 1.395
N13: C12 1.396, H27 1.007, H28 1.007
C14: C12 1.395, C15 1.386, H29 1.083
C15: C9 1.404, C14 1.386, H30 1.078

Double bonds: C2=O3, C7=C8
Aromatic bonds: C9:C10, C9:C15, C10:C11, C11:C12, C12:C14, C14:C15

N#CCCC[C@H](Cl)CN

atom	x (Å)	y (Å)	z (Å)
N1	1.327	-2.372	2.935
C2	0.283	-2.169	2.481
C3	-1.019	-1.870	1.883
C4	-1.037	-0.496	1.211
C5	-0.038	-0.398	0.068
C6	-0.012	0.960	-0.604
Cl7	-1.625	1.308	-1.339
C8	1.041	1.051	-1.687
N9	1.128	2.404	-2.211
H10	-1.774	-1.924	2.666
H11	-1.246	-2.653	1.158
H12	-2.044	-0.313	0.839
H13	-0.822	0.270	1.956
H14	0.969	-0.590	0.449
H15	-0.252	-1.164	-0.682
H16	0.143	1.757	0.120
H17	1.999	0.801	-1.226
H18	0.826	0.284	-2.442
H19	1.880	2.475	-2.881
H20	0.272	2.639	-2.697

Bonds of each atom but hydrogen, with their lengths:
N1: C2 1.156
C2: N1 1.156, C3 1.464
C3: C2 1.464, C4 1.530, H10 1.089, H11 1.091
C4: C3 1.530, C5 1.521, H12 1.089, H13 1.090
C5: C4 1.521, C6 1.515, H14 1.094, H15 1.093
C6: C5 1.515, Cl7 1.806, C8 1.513, H16 1.088
Cl7: C6 1.806
C8: C6 1.513, N9 1.454, H17 1.092, H18 1.098
N9: C8 1.454, H19 1.010, H20 1.012

Triple bond: N1#C2